Reaction energies (computed, gas phase, 298.15 K, ±0.5 kcal/mol)

| reaction | type | ΔH (kcal/mol) |
| --- | --- | --- |
| C=CCNC(N)=S + water (O) → NC(=S)NCCCO | addition of water to the C=C bond | -11.1 |
| C=CCNC(N)=S + hydrogen ([H][H]) → CCCNC(N)=S | hydrogenation of the C=C bond | -30.4 |
| C=CNC(=S)NCF + water (O) → CC(O)NC(=S)NCF | addition of water to the C=C bond | -17.1 |
| C=CNC(=S)NCF + hydrogen chloride (Cl) → FCNC(=S)NCCCl | addition of hydrogen chloride to the C=C bond | -13.3 |